Computed isomers of C12H14ClNO (gas phase, 298.15 K, ±3 kJ/mol)

{"isomer": "CC(=O)N[C@@H]1CC[C@H]1c1ccc(Cl)cc1", "enthalpy_above_the_lowest_of_these_kj_per_mol": 0.0}
{"isomer": "C=C[C@@H](N)OC/C=C/c1ccc(Cl)cc1", "enthalpy_above_the_lowest_of_these_kj_per_mol": 134.8}
{"isomer": "C=C[C@@H](OC/C=C\\N)c1ccc(Cl)cc1", "enthalpy_above_the_lowest_of_these_kj_per_mol": 138.6}
{"isomer": "C=C(CO/C=C\\CN)c1ccc(Cl)cc1", "enthalpy_above_the_lowest_of_these_kj_per_mol": 146.9}
{"isomer": "C=C[C@@H](OC/C=C/CCl)c1ccncc1", "enthalpy_above_the_lowest_of_these_kj_per_mol": 174.8}
{"isomer": "O/N=C(\\CC1CCC1)c1ccc(Cl)cc1", "enthalpy_above_the_lowest_of_these_kj_per_mol": 203.0}